**Geometry and vibrations, computed (gas phase, Å, at the energy minimum)**

**N[C@H](OC(F)(F)F)c1[nH]nnc1OC1CCCCCC1, C11H17F3N4O2**

37
N[C@H](OC(F)(F)F)c1[nH]nnc1OC1CCCCCC1
C -0.511 -0.723 1.712
H -0.084 0.206 -1.928
H 3.292 -1.603 -1.480
C 1.257 -0.855 -3.267
C -2.165 1.231 2.335
C 1.219 -0.966 0.113
H -0.769 -1.207 -2.692
H 2.972 0.163 0.517
H 1.019 -2.553 -1.298
H -4.113 0.719 2.289
F -1.927 3.195 -0.556
H 3.281 -0.295 -3.666
H 1.615 -1.718 0.797
H -1.547 1.929 2.901
F -2.650 3.771 1.396
O -2.137 1.651 0.937
H -3.825 2.156 3.025
C 3.147 -0.520 -1.532
N -2.054 -1.136 3.132
C -1.828 2.934 0.733
C 0.449 -1.672 -0.993
N -1.358 -2.257 2.987
O 0.323 -0.112 0.868
N -3.475 1.218 2.895
N -0.409 -2.012 2.112
F -0.590 3.239 1.133
C 2.541 -0.128 -2.880
C 0.139 -0.823 -2.226
H 2.350 0.949 -2.860
H -2.822 -1.088 3.781
H 1.866 0.930 -0.598
H 4.142 -0.079 -1.468
C -1.583 -0.135 2.351
C 2.325 -0.027 -0.340
H 1.490 -1.903 -3.480
H 0.891 -0.425 -4.202
H -0.470 -2.056 -0.548

Vibrational wavenumbers, cm⁻¹: 11, 22, 27, 47, 52, 73, 104, 143, 166, 186, 198, 228, 249, 286, 304, 319, 333, 357, 380, 395, 417, 454, 471, 498, 511, 571, 593, 615, 629, 636, 659, 702, 738, 752, 759, 805, 832, 841, 859, 861, 870, 889, 938, 975, 994, 1012, 1016, 1028, 1041, 1048, 1098, 1106, 1130, 1136, 1171, 1179, 1201, 1209, 1216, 1228, 1237, 1257, 1270, 1272, 1306, 1315, 1319, 1353, 1353, 1360, 1369, 1385, 1388, 1398, 1402, 1408, 1410, 1419, 1450, 1484, 1491, 1493, 1496, 1506, 1511, 1551, 1653, 1675, 3013, 3016, 3025, 3029, 3036, 3041, 3062, 3068, 3071, 3074, 3077, 3087, 3088, 3094, 3520, 3613, 3654
Zero-point energy: 787.6 kJ/mol
Entropy at 298.15 K (vibrations below 60 cm^-1 counted as 60): 581.5 J/(mol K)
Rotational constants (GHz): 0.434, 0.238, 0.175

**N[C@H](OC(F)(F)F)c1ccccc1OCCCl, C10H11ClF3NO2**

28
N[C@H](OC(F)(F)F)c1ccccc1OCCCl
H -0.377 2.278 -1.464
H 0.726 1.690 1.160
C 0.603 -1.430 2.120
C -2.616 1.855 -0.776
Cl 1.313 0.575 3.807
C 0.459 0.059 -2.417
H 1.186 -2.778 0.088
H -0.750 -0.496 3.495
H 0.001 -2.333 1.978
C 0.981 -1.977 -0.606
H 0.246 0.855 -3.118
C 0.512 -0.749 -0.158
F -2.650 1.277 -1.988
N 0.605 2.251 0.328
H 0.455 -1.564 4.252
H 1.090 -1.325 -3.935
C 0.931 -1.167 -2.879
H 1.554 -3.137 -2.311
C -0.253 1.626 -0.602
H 0.269 3.168 0.581
F -2.569 3.181 -1.004
C 0.281 -0.837 3.465
O -1.610 1.428 -0.022
H 1.662 -1.691 2.056
C 1.189 -2.179 -1.970
O 0.272 -0.460 1.151
F -3.760 1.591 -0.164
C 0.249 0.287 -1.066

Vibrational wavenumbers, cm⁻¹: 7, 29, 43, 49, 53, 109, 117, 148, 185, 207, 243, 263, 303, 326, 386, 402, 432, 450, 456, 499, 511, 572, 603, 622, 625, 640, 692, 708, 762, 763, 778, 823, 844, 847, 868, 920, 953, 970, 991, 1005, 1066, 1077, 1106, 1123, 1152, 1166, 1181, 1220, 1229, 1249, 1265, 1276, 1287, 1321, 1332, 1341, 1344, 1410, 1423, 1451, 1480, 1499, 1510, 1541, 1642, 1655, 1674, 3014, 3069, 3100, 3109, 3165, 3181, 3193, 3212, 3220, 3529, 3622
Zero-point energy: 548.1 kJ/mol
Entropy at 298.15 K (vibrations below 60 cm^-1 counted as 60): 541.1 J/(mol K)
Rotational constants (GHz): 0.473, 0.311, 0.221

**N[C@H](OC(F)(F)F)n1ncc2ccccc21, C9H8F3N3O**

24
N[C@H](OC(F)(F)F)n1ncc2ccccc21
H 3.255 1.389 1.310
H -2.043 -3.292 0.752
C -2.151 0.267 1.814
C 2.717 1.800 -0.735
N -1.468 -2.790 0.092
C 1.838 1.562 -1.770
H 1.392 -0.165 1.734
C 1.514 0.296 0.765
O -2.302 -0.876 1.132
N -0.475 -0.744 -0.394
F -1.172 0.189 2.732
F -1.860 1.308 1.035
N -1.053 -0.659 -1.620
H -1.974 -2.660 -0.774
C 2.551 1.173 0.518
C 0.774 0.677 -1.545
H -0.581 0.401 -3.335
H 1.964 2.046 -2.729
H -0.406 -1.634 1.446
C 0.630 0.057 -0.293
H 3.546 2.478 -0.876
C -0.317 0.179 -2.315
F -3.283 0.532 2.444
C -1.096 -1.534 0.613

Vibrational wavenumbers, cm⁻¹: 22, 40, 54, 120, 168, 174, 219, 234, 291, 322, 358, 422, 430, 440, 490, 508, 567, 579, 610, 624, 646, 679, 705, 752, 763, 766, 801, 834, 850, 874, 884, 921, 958, 984, 992, 1030, 1053, 1126, 1147, 1171, 1191, 1223, 1236, 1257, 1272, 1303, 1343, 1354, 1384, 1400, 1404, 1453, 1495, 1507, 1544, 1627, 1656, 1667, 3134, 3187, 3196, 3207, 3214, 3252, 3521, 3620
Zero-point energy: 456.1 kJ/mol
Entropy at 298.15 K (vibrations below 60 cm^-1 counted as 60): 472.2 J/(mol K)
Rotational constants (GHz): 0.893, 0.423, 0.358